Heats of reaction, computed (isolated molecules, 298.15 K, machine-learned potential, ±0.6 kcal/mol)

reaction	type	reaction enthalpy (kcal/mol)
NCOC(=O)c1ccnc(S)n1 + chlorine (ClCl) ⇌ NCOC(=O)c1cc(Cl)nc(S)n1 + hydrogen chloride (Cl)	chlorination of the aromatic ring	-30.1
NCOC(=O)c1ccnc(S)n1 + chlorine (ClCl) ⇌ NC(Cl)OC(=O)c1ccnc(S)n1 + hydrogen chloride (Cl)	chlorination of a saturated carbon	-29.3
NCOC(=O)c1ccnc(S)n1 + nitric acid (O[N+](=O)[O-]) ⇌ NCOC(=O)c1cc([N+](=O)[O-])nc(S)n1 + water (O)	nitration of the aromatic ring with nitric acid	-25.3
CS(=O)C(Cl)CB(O)O ⇌ CS(=O)C=CB(O)O + hydrogen chloride (Cl)	loss of hydrogen chloride	15.0
CS(=O)C(Cl)CB(O)O + water (O) ⇌ CS(=O)C(O)CB(O)O + hydrogen chloride (Cl)	exchange of chlorine for hydroxyl	1.9
CS(=O)C(Cl)CB(O)O + methane (C) ⇌ CB(O)O + CC(Cl)S(C)=O	exchange of groups with methane	5.7
CS(=O)C(Cl)CB(O)O + chlorine (ClCl) ⇌ CS(=O)C(Cl)(Cl)CB(O)O + hydrogen chloride (Cl)	chlorination of a saturated carbon	-26.2